**Calculated bond dissociation enthalpies (gas phase, 298.15 K, machine-learned potential, ±0.5 kcal/mol)**

**C=CCC1CCC1=O**

bond	radicals formed	bond dissociation enthalpy (kcal/mol)
C-C	[CH]=C (vinyl radical) + [CH2]C1CCC1=O	99.7
C-C	[CH2]C=C (allyl radical) + O=C1[CH]CC1	69.0
C-H	[CH]=CCC1CCC1=O + [H] (hydrogen atom)	111.1
C-H	C=[C]CC1CCC1=O + [H] (hydrogen atom)	107.8
C-H	C=C[CH]C1CCC1=O + [H] (hydrogen atom)	85.3
C-H	C=CC[C]1CCC1=O + [H] (hydrogen atom)	89.9
C-H	C=CCC1[CH]CC1=O + [H] (hydrogen atom)	101.3
C-H	C=CCC1C[CH]C1=O + [H] (hydrogen atom)	93.6

**CC#CC1CCC1=O**

bond	radicals formed	bond dissociation enthalpy (kcal/mol)
C-C	[CH3] (methyl radical) + [C]#CC1CCC1=O	125.9
C-C	[C]#CC + O=C1[CH]CC1	117.0
C-H	[CH2]C#CC1CCC1=O + [H] (hydrogen atom)	90.9
C-H	CC#C[C]1CCC1=O + [H] (hydrogen atom)	81.8
C-H	CC#CC1[CH]CC1=O + [H] (hydrogen atom)	102.2
C-H	CC#CC1C[CH]C1=O + [H] (hydrogen atom)	93.7

**CC(=O)C1CCC1=O**

bond	radicals formed	bond dissociation enthalpy (kcal/mol)
C-C	[CH3] (methyl radical) + O=[C]C1CCC1=O	87.0
C-C	C[C]=O (acetyl radical) + O=C1[CH]CC1	78.2
C-H	[CH2]C(=O)C1CCC1=O + [H] (hydrogen atom)	96.8
C-H	CC(=O)[C]1CCC1=O + [H] (hydrogen atom)	89.9
C-H	CC(=O)C1[CH]CC1=O + [H] (hydrogen atom)	102.3
C-H	CC(=O)C1C[CH]C1=O + [H] (hydrogen atom)	93.2